Enthalpies of isomers, computed (isolated molecules, 298.15 K):

**C5H6ClNO (±0.8 kJ/mol)**

isomer	ΔH relative to the lowest isomer listed (kJ/mol)
N#CCO/C=C/CCl	0
N#CCO/C=C\CCl	6

**C10H13N3O5S (±3 kJ/mol)**

isomer	ΔH relative to the lowest isomer listed (kJ/mol)
CC(=O)[C@H](C)Oc1cnc(CO)c(SC[N+](=O)[O-])n1	303
O=S(=O)(c1cnncn1)[C@]12OCCC[C@H]1COCO2	273
O=C(N[C@H]1COC[C@H]1[C@H](O)O/C=N\O)c1cscn1	160
CO[C@H]1C[C@@H](C(=O)c2nc(O)ns2)C[C@]1(C)[N+](=O)[O-]	262
COC(=O)OC(=O)[C@H]1CCC[C@H](Oc2cnsn2)N1	0
COC(=O)[C@H](N)c1nnc(OC)c(CC(=O)O)c1S	38